Electron affinities of radicals, computed (isolated molecules, 298.15 K, machine-learned potential, ±0.02 eV)

radical	anion	electron affinity (eV)
CC(C[NH])CC(C)(C)C	CC(C[NH-])CC(C)(C)C	0.904
C[C](CN(C)C)C(=O)O	C[C-](CN(C)C)C(=O)O	1.655
CC(C[O])CC(C)(C)C	CC(C[O-])CC(C)(C)C	2.033
CC(C[O])CBr	CC(C[O-])CBr	2.249
C[C](CF)S(C)(=O)=O	C[C-](CF)S(C)(=O)=O	2.412
[CH2]S(=O)(=O)C(C)CF	[CH2-]S(=O)(=O)C(C)CF	2.477
CC(CN(C)C)C([O])=O	CC(CN(C)C)C(=O)[O-]	3.187